## Computed geometry (gas phase, Å, at the energy minimum)

38
C12H15N5O3S3
N -0.119 4.364 -4.377
C -1.263 -0.405 1.822
C 0.511 -4.452 -0.261
C 0.061 -0.349 2.652
S 1.401 -0.043 -1.021
C 0.623 -0.704 0.462
O 1.165 -0.372 1.725
H -0.400 1.098 0.629
H -0.058 6.287 -5.220
S -0.191 6.354 -2.768
N -0.329 1.892 -1.758
H 1.454 -4.637 -0.774
O 0.920 -3.340 4.516
C -0.703 0.058 0.497
H 1.075 -2.553 1.259
C -0.193 3.857 -3.100
N -1.334 -0.021 -0.791
S 0.079 1.230 3.562
H -0.423 -0.027 -2.673
H -2.023 0.255 2.233
H -1.502 -0.994 -1.033
O -0.523 -2.665 -1.461
H 0.639 -4.688 0.794
H -1.644 -1.424 1.782
H 1.652 -3.934 4.338
H -0.531 -1.483 4.471
C -0.217 2.408 -2.916
H -0.132 1.813 -3.830
C -0.111 5.663 -4.342
H -0.250 -5.092 -0.696
C 0.165 -1.476 3.637
C -0.314 0.454 -1.700
H -0.295 4.608 -1.040
H 1.341 1.101 3.989
C 0.123 -3.012 -0.483
C -0.239 4.790 -2.099
N 1.030 -2.396 3.488
N 0.557 -2.162 0.485
SMILES: CC(=O)N[C@]12O[C@](S)(/C=N/O)C[C@@H]1N[C@@H](/N=C/c1cscn1)S2